**Effects of one substituent, calculated (isolated molecules, 298.15 K, ±2 kJ/mol)**

**Addition of hydrogen cyanide to the carbonyl group with C#N**

substituent: molecule | product | reaction enthalpy (kJ/mol)
dimethylamino: CN(C)CC(=O)c1cccc(Br)c1 | CN(C)CC(O)(C#N)c1cccc(Br)c1 | -48.6
fluoro: O=C(CF)c1cccc(Br)c1 | N#CC(O)(CF)c1cccc(Br)c1 | -47.4
mercapto: O=C(CS)c1cccc(Br)c1 | N#CC(O)(CS)c1cccc(Br)c1 | -46.5
acetoxy: CC(=O)OCC(=O)c1cccc(Br)c1 | CC(=O)OCC(O)(C#N)c1cccc(Br)c1 | -43.6
nitro: O=C(C[N+](=O)[O-])c1cccc(Br)c1 | N#CC(O)(C[N+](=O)[O-])c1cccc(Br)c1 | -42.9
vinyl: C=CCC(=O)c1cccc(Br)c1 | C=CCC(O)(C#N)c1cccc(Br)c1 | -40.9
methylthio: CSCC(=O)c1cccc(Br)c1 | CSCC(O)(C#N)c1cccc(Br)c1 | -40.8
benzyl: O=C(CCc1ccccc1)c1cccc(Br)c1 | N#CC(O)(CCc1ccccc1)c1cccc(Br)c1 | -38.6
cyano: N#CCC(=O)c1cccc(Br)c1 | N#CCC(O)(C#N)c1cccc(Br)c1 | -35.1
ethyl: CCCC(=O)c1cccc(Br)c1 | CCCC(O)(C#N)c1cccc(Br)c1 | -32.2
trifluoromethyl: O=C(CC(F)(F)F)c1cccc(Br)c1 | N#CC(O)(CC(F)(F)F)c1cccc(Br)c1 | -31.3
tert-butyl: CC(C)(C)CC(=O)c1cccc(Br)c1 | CC(C)(C)CC(O)(C#N)c1cccc(Br)c1 | -27.0

**Bond dissociation enthalpy**

substituent: molecule | product | bond dissociation enthalpy (kJ/mol)
dimethylamino: COc1cocc1N(C)C | COc1co[c]c1N(C)C + [H] | 491.7
tert-butyl: COc1cocc1C(C)(C)C | COc1co[c]c1C(C)(C)C + [H] | 498.2
benzyl: COc1cocc1Cc1ccccc1 | COc1co[c]c1Cc1ccccc1 + [H] | 501.8
formyl: COc1cocc1C=O | COc1co[c]c1C=O + [H] | 503.5
acetyl: COc1cocc1C(C)=O | COc1co[c]c1C(C)=O + [H] | 504.7
acetoxy: COc1cocc1OC(C)=O | COc1co[c]c1OC(C)=O + [H] | 505.2
bromo: COc1cocc1Br | COc1co[c]c1Br + [H] | 506.4
carbamoyl: COc1cocc1C(N)=O | COc1co[c]c1C(N)=O + [H] | 507.1
hydroxy: COc1cocc1O | COc1co[c]c1O + [H] | 507.3
fluoro: COc1cocc1F | COc1co[c]c1F + [H] | 507.6
methylsulfonyl: COc1cocc1S(C)(=O)=O | COc1co[c]c1S(C)(=O)=O + [H] | 509.6
nitro: COc1cocc1[N+](=O)[O-] | COc1co[c]c1[N+](=O)[O-] + [H] | 509.8

aminomethyl: CCCC(=O)N(C)CCN | CCCC(=O)[N]CCN + [CH3] | 368.6
4-aminophenyl: CCCC(=O)N(C)Cc1ccc(N)cc1 | CCCC(=O)[N]Cc1ccc(N)cc1 + [CH3] | 369.0
methyl: CCCC(=O)N(C)CC | CCCC(=O)[N]CC + [CH3] | 370.0
methylthio: CCCC(=O)N(C)CSC | CCCC(=O)[N]CSC + [CH3] | 372.6
mercapto: CCCC(=O)N(C)CS | CCCC(=O)[N]CS + [CH3] | 374.4
vinyl: C=CCN(C)C(=O)CCC | C=CC[N]C(=O)CCC + [CH3] | 374.8
trifluoromethyl: CCCC(=O)N(C)CC(F)(F)F | CCCC(=O)[N]CC(F)(F)F + [CH3] | 375.1
hydroxy: CCCC(=O)N(C)CO | CCCC(=O)[N]CO + [CH3] | 375.4
acetyl: CCCC(=O)N(C)CC(C)=O | CCCC(=O)[N]CC(C)=O + [CH3] | 376.0
cyano: CCCC(=O)N(C)CC#N | CCCC(=O)[N]CC#N + [CH3] | 379.1
bromo: CCCC(=O)N(C)CBr | CCCC(=O)[N]CBr + [CH3] | 382.5
trifluoromethoxy: CCCC(=O)N(C)COC(F)(F)F | CCCC(=O)[N]COC(F)(F)F + [CH3] | 386.5